Conformers (computed, gas phase, atoms numbered as in the SMILES, hydrogens last, machine-learned potential, ±0.004 eV)

C1CC[C@H]2CCSCC[C@H]2OC1

conformer: shape, ΔE (eV)
1: differs in other angles, 0.000
2: differs in other angles, 0.004
3: differs in other angles, 0.067
4: differs in other angles, 0.109
5: differs in other angles, 0.130

C[C@H]1NCO[C@@H]2[C@@H](OCn3cnnn3)CCC[C@]12F

1: C6-C7-O8-C9 -83°; C7-O8-C9-N10 -65°; O8-C9-N10-C11 -74°, 0.000
2: C6-C7-O8-C9 -94°; C7-O8-C9-N10 -78°; O8-C9-N10-C11 -76°, 0.085
3: C6-C7-O8-C9 -133°; C7-O8-C9-N10 -69°; O8-C9-N10-C11 -75°, 0.089
4: C6-C7-O8-C9 -141°; C7-O8-C9-N10 68°; O8-C9-N10-C11 60°, 0.105

C=CC[C@H](O)[C@H](O)C[SiH3]

1: C1-C2-C3-C4 121°; C2-C3-C4-O5 63°; C3-C4-O5-H16 -94°; C3-C4-C6-O7 75°; C4-C6-O7-H18 -73°; hydrogen bond O5-H···O7 2.13 Å, 0.000
2: C1-C2-C3-C4 107°; C2-C3-C4-O5 -61°; C3-C4-O5-H16 42°; C3-C4-C6-O7 -58°; C4-C6-O7-H18 -172°, 0.012
3: C1-C2-C3-C4 -105°; C2-C3-C4-O5 55°; C3-C4-O5-H16 -25°; C3-C4-C6-O7 68°; C4-C6-O7-H18 58°, 0.023
4: C1-C2-C3-C4 -122°; C2-C3-C4-O5 -66°; C3-C4-O5-H16 -173°; C3-C4-C6-O7 176°; C4-C6-O7-H18 74°; hydrogen bond O5-H···O7 2.25 Å, 0.035
5: C1-C2-C3-C4 -123°; C2-C3-C4-O5 180°; C3-C4-O5-H16 56°; C3-C4-C6-O7 -180°; C4-C6-O7-H18 -50°, 0.044

CC(C)CCc1cccc(C(=O)O)c1

1: C1-C2-C4-C5 175°; C2-C4-C5-C6 -61°; C4-C5-C6-C7 -71°; C9-C10-C11-O12 179°; C10-C11-O13-H29 180°, 0.000
2: C1-C2-C4-C5 -175°; C2-C4-C5-C6 60°; C4-C5-C6-C7 -109°; C9-C10-C11-O12 179°; C10-C11-O13-H29 180°, 0.002
3: C1-C2-C4-C5 175°; C2-C4-C5-C6 -61°; C4-C5-C6-C7 -71°; C9-C10-C11-O12 -1°; C10-C11-O13-H29 180°, 0.003
4: C1-C2-C4-C5 62°; C2-C4-C5-C6 61°; C4-C5-C6-C7 -109°; C9-C10-C11-O12 -1°; C10-C11-O13-H29 180°, 0.005
5: C1-C2-C4-C5 175°; C2-C4-C5-C6 -175°; C4-C5-C6-C7 -87°; C9-C10-C11-O12 -180°; C10-C11-O13-H29 180°, 0.010